Electron affinities of radicals (computed, gas phase, 298.15 K, ±2 kJ/mol):

radical	anion	electron affinity (kJ/mol)
O=C([N]Cc1ccccc1)OCO	O=C([N-]Cc1ccccc1)OCO	303.4